Geometry (calculated, isolated molecules, Å, at the energy minimum)

**C=C(C)/C=C/C=C/C=C\F, C9H11F**

Rotational constants (GHz): 4.820, 0.371, 0.345

21
C=C(C)/C=C/C=C/C=C\F
H -2.346 -4.139 0.475
H -0.689 -1.790 2.431
H 0.584 -2.619 1.549
F 2.886 4.072 0.300
H 0.502 -0.283 0.971
H -1.508 -0.979 -1.233
H 1.624 1.869 0.555
H -0.407 1.154 -1.625
H -0.800 -3.532 2.157
C 2.136 4.147 -0.811
H -2.639 -3.037 -0.981
H 2.319 5.046 -1.377
C -0.950 -1.119 -0.313
C -1.225 -2.342 0.427
C -0.069 -0.167 0.057
C -0.493 -2.587 1.714
C 1.272 3.184 -1.134
C 0.167 1.031 -0.712
C 1.048 1.987 -0.355
H 0.709 3.328 -2.046
C -2.119 -3.222 -0.051

**C=C(C)/C=C/C=C\C=C\F, C9H11F**

Rotational constants (GHz): 3.283, 0.422, 0.375

21
C=C(C)/C=C/C=C\C=C\F
H 0.998 -0.487 -4.024
H -1.014 -2.964 -2.211
H 1.288 2.171 -0.095
H 1.095 0.781 -2.037
C -0.761 -2.152 -1.534
H 0.095 -2.099 -4.109
H -0.360 -0.420 0.367
H -0.222 -2.570 -0.683
C 0.698 1.480 0.496
C 0.230 0.297 -0.190
F -1.147 0.673 4.876
H -0.059 2.315 4.426
H 0.887 2.722 2.166
C 0.469 1.796 1.789
C -0.289 1.005 2.735
H -0.737 0.068 2.437
C 0.404 -1.243 -3.528
C 0.064 -1.114 -2.235
C -0.451 1.405 3.996
H -1.688 -1.722 -1.152
C 0.502 0.057 -1.488

**C=C(C)/C=C/C=C/C=C/OC(F)(F)F, C10H11F3O**

Rotational constants (GHz): 3.029, 0.144, 0.141

25
C=C(C)/C=C/C=C/C=C/OC(F)(F)F
H -0.137 -3.012 0.603
C 1.242 2.452 -2.213
C 2.022 4.106 -3.627
H -0.067 1.524 -0.092
C 0.262 -0.538 -0.322
C -1.334 -2.716 2.385
C -0.473 -0.957 0.847
O 1.958 2.790 -3.350
C -2.000 -1.706 3.272
H -1.272 -1.001 3.675
F 2.729 4.257 -4.728
F 0.814 4.641 -3.816
H -2.500 -2.196 4.104
C 1.131 1.169 -1.866
H 0.726 -1.314 -0.923
H -0.912 -4.752 2.004
H -1.928 -4.407 3.511
H 0.806 3.273 -1.664
H 1.606 0.417 -2.483
F 2.603 4.800 -2.646
H -0.932 -0.176 1.443
C 0.398 0.750 -0.695
H -2.740 -1.127 2.718
C -0.605 -2.248 1.215
C -1.396 -4.031 2.649

**C=C(C)/C=C/C=C/C=C\OC(F)(F)F, C10H11F3O**

Rotational constants (GHz): 2.040, 0.168, 0.160

25
C=C(C)/C=C/C=C/C=C\OC(F)(F)F
H 2.582 -2.709 -0.330
F -1.326 5.002 2.929
C 0.310 -0.905 -0.786
C -0.833 -0.090 -0.453
H 2.082 -4.231 -3.416
H -2.889 1.507 0.269
C -1.010 3.822 3.465
C -1.978 1.661 0.830
C 1.412 -2.689 -2.129
H 0.325 -3.696 -3.637
F 0.141 3.938 4.094
C 2.712 -2.528 -1.398
H 3.099 -1.515 -1.511
H -1.743 -0.256 -1.022
H 0.082 1.022 1.082
H 1.217 -0.734 -0.217
H -0.633 -1.995 -2.309
H -2.881 3.203 2.003
O -0.881 2.858 2.535
H 3.455 -3.225 -1.777
C 0.288 -1.844 -1.754
C -0.824 0.853 0.512
C -2.014 2.603 1.775
C 1.267 -3.589 -3.115
F -1.959 3.537 4.359

**C=C(C)/C=C/C=C\C=C/OC(F)(F)F, C10H11F3O**

Rotational constants (GHz): 2.515, 0.170, 0.164

25
C=C(C)/C=C/C=C\C=C/OC(F)(F)F
H 3.347 -4.510 -0.945
C 3.067 -3.731 -0.250
O -2.257 3.267 0.939
H 0.292 -0.813 -0.710
C 1.403 -2.858 -1.873
F -2.938 4.998 -0.282
H 3.577 -3.701 0.703
C -1.210 1.393 -0.031
H 0.329 -2.985 -1.730
C 0.840 -0.839 0.223
C 1.771 -1.797 0.411
F -3.213 4.967 1.855
C -3.193 4.219 0.771
C 2.119 -2.830 -0.555
H 1.766 -3.677 -2.489
C -2.100 2.384 -0.119
H -0.481 1.834 1.952
F -4.409 3.703 0.584
H 2.315 -1.816 1.350
H 1.552 -1.925 -2.417
C -0.365 1.154 1.119
C 0.543 0.159 1.225
H -1.141 0.749 -0.895
H -2.727 2.562 -0.978
H 1.113 0.093 2.144

**C=C(C)/C=C/C=C\C=C\OC(F)(F)F, C10H11F3O**

Rotational constants (GHz): 1.877, 0.175, 0.165

25
C=C(C)/C=C/C=C\C=C\OC(F)(F)F
C -1.989 2.519 0.026
C 2.169 -2.777 -0.057
C -1.366 0.534 -1.222
C 1.098 -2.217 -0.868
C -0.637 -0.583 -1.434
H -0.482 1.243 0.665
H 1.732 -1.986 1.891
C 0.419 -1.087 -0.585
H 0.841 -2.766 -1.768
H 2.913 -1.052 0.983
H 3.572 -4.352 0.134
H 0.668 -0.534 0.312
C 2.773 -3.911 -0.446
H -2.758 2.808 -0.675
H 2.476 -4.416 -1.355
H -0.854 -1.167 -2.320
C -1.222 1.436 -0.100
F -2.336 5.107 2.256
H 3.378 -2.598 1.701
F -2.481 5.222 0.109
H -2.128 0.790 -1.948
O -1.814 3.354 1.117
C 2.573 -2.065 1.201
F -3.916 4.076 1.214
C -2.629 4.424 1.169